Deprotonation enthalpies, calculated (gas phase, 298.15 K, from a machine-learned potential, ±2 kJ/mol):

**CN(C)COC(=O)CCN**

{"ion_formed": "CN(C)COC(=O)[CH-]CN", "atom": "C", "deprotonation_enthalpy_kj_per_mol": 1543}
{"ion_formed": "CN(C)COC(=O)CC[NH-]", "atom": "N", "deprotonation_enthalpy_kj_per_mol": 1619}

**C#Cc1ccccc1CO**

{"ion_formed": "[C-]#Cc1ccccc1CO", "atom": "C", "deprotonation_enthalpy_kj_per_mol": 1513}
{"ion_formed": "C#Cc1ccccc1C[O-]", "atom": "O", "deprotonation_enthalpy_kj_per_mol": 1539}

**CC(=O)NCOc1cccc(N)c1**

{"ion_formed": "CC(=O)[N-]COc1cccc(N)c1", "atom": "N", "deprotonation_enthalpy_kj_per_mol": 1462}
{"ion_formed": "CC(=O)NCOc1cccc([NH-])c1", "atom": "N", "deprotonation_enthalpy_kj_per_mol": 1513}
{"ion_formed": "[CH2-]C(=O)NCOc1cccc(N)c1", "atom": "C", "deprotonation_enthalpy_kj_per_mol": 1530}

**CN(CO)C(=O)CS(C)(=O)=O**

{"ion_formed": "CN(CO)C(=O)[CH-]S(C)(=O)=O", "atom": "C", "deprotonation_enthalpy_kj_per_mol": 1439}
{"ion_formed": "CN(C[O-])C(=O)CS(C)(=O)=O", "atom": "O", "deprotonation_enthalpy_kj_per_mol": 1467}
{"ion_formed": "[CH2-]S(=O)(=O)CC(=O)N(C)CO", "atom": "C", "deprotonation_enthalpy_kj_per_mol": 1490}

**CC(=O)NC(=O)CC(=O)c1ccc(N)cc1**

{"ion_formed": "CC(=O)NC(=O)[CH-]C(=O)c1ccc(N)cc1", "atom": "C", "deprotonation_enthalpy_kj_per_mol": 1400}
{"ion_formed": "CC(=O)NC(=O)CC(=O)c1ccc([NH-])cc1", "atom": "N", "deprotonation_enthalpy_kj_per_mol": 1422}
{"ion_formed": "CC(=O)[N-]C(=O)CC(=O)c1ccc(N)cc1", "atom": "N", "deprotonation_enthalpy_kj_per_mol": 1427}
{"ion_formed": "[CH2-]C(=O)NC(=O)CC(=O)c1ccc(N)cc1", "atom": "C", "deprotonation_enthalpy_kj_per_mol": 1480}

**OB(O)Nc1c[nH]nn1**

{"ion_formed": "OB(O)Nc1c[n-]nn1", "atom": "N", "deprotonation_enthalpy_kj_per_mol": 1397}
{"ion_formed": "[O-]B(O)Nc1c[nH]nn1", "atom": "O", "deprotonation_enthalpy_kj_per_mol": 1472}
{"ion_formed": "OB(O)[N-]c1c[nH]nn1", "atom": "N", "deprotonation_enthalpy_kj_per_mol": 1514}